Electron affinities of radicals (computed, gas phase, 298.15 K, from a machine-learned potential, ±0.6 kcal/mol):

radical	anion	electron affinity (kcal/mol)
C#C[CH]C(=O)OCc1ccccc1	C#C[CH-]C(=O)OCc1ccccc1	50.4
[C]#CCC(=O)OCc1ccccc1	[C-]#CCC(=O)OCc1ccccc1	76.8